# Computed conformers (isolated molecules, atoms numbered as in the SMILES, hydrogens last, ±0.1 kcal/mol)

## CO/C(CN)=N\CCCO

conformer: shape | energy above the lowest (kcal/mol)
- 1: C1-O2-C3-C4 -5°; O2-C3-C4-N5 -179°; C3-C4-N5-H16 -55°; C3-N6-C7-C8 -170°; N6-C7-C8-C9 -56°; hydrogen bond O10-H···N6 1.94 Å | 0.00
- 2: C1-O2-C3-C4 9°; O2-C3-C4-N5 73°; C3-C4-N5-H16 60°; C3-N6-C7-C8 -88°; N6-C7-C8-C9 -61°; hydrogen bond O10-H···N6 1.96 Å | 0.61
- 3: C1-O2-C3-C4 23°; O2-C3-C4-N5 76°; C3-C4-N5-H16 -62°; C3-N6-C7-C8 -88°; N6-C7-C8-C9 -60°; hydrogen bond O10-H···N6 1.98 Å | 2.04

## CO/C(CN)=N\CCCl

- 1: C1-O2-C3-C4 15°; O2-C3-C4-N5 179°; C3-C4-N5-H15 57°; C3-N6-C7-C8 114°; N6-C7-C8-Cl9 -68° | 0.00
- 2: C1-O2-C3-C4 6°; O2-C3-C4-N5 72°; C3-C4-N5-H15 -179°; C3-N6-C7-C8 -178°; N6-C7-C8-Cl9 180° | 0.03
- 3: C1-O2-C3-C4 8°; O2-C3-C4-N5 -179°; C3-C4-N5-H15 56°; C3-N6-C7-C8 166°; N6-C7-C8-Cl9 -67° | 0.06
- 4: C1-O2-C3-C4 -5°; O2-C3-C4-N5 -179°; C3-C4-N5-H15 58°; C3-N6-C7-C8 84°; N6-C7-C8-Cl9 177° | 0.23
- 5: C1-O2-C3-C4 -2°; O2-C3-C4-N5 169°; C3-C4-N5-H15 139°; C3-N6-C7-C8 180°; N6-C7-C8-Cl9 180°; hydrogen bond N5-H···N6 2.16 Å | 0.55

## CO/C(CN)=N/CF

- 1: C1-O2-C3-C4 -176°; O2-C3-C4-N5 82°; C3-C4-N5-H14 61°; C3-N6-C7-F8 57° | 0.00
- 2: C1-O2-C3-C4 178°; O2-C3-C4-N5 29°; C3-C4-N5-H14 -55°; C3-N6-C7-F8 -57° | 0.75
- 3: C1-O2-C3-C4 178°; O2-C3-C4-N5 124°; C3-C4-N5-H14 -69°; C3-N6-C7-F8 -153° | 1.23
- 4: C1-O2-C3-C4 -180°; O2-C3-C4-N5 -47°; C3-C4-N5-H14 179°; C3-N6-C7-F8 -65° | 2.59